## Calculated geometry and vibrations (isolated molecules, Å, at the energy minimum)

### C#CC[C@H](O)CSC, C6H10OS

18
C6H10OS
S 0.86 1.60 -1.57
H -0.89 -0.05 -2.31
C -0.45 -1.90 0.24
O -1.03 -0.84 -1.78
H 0.24 -2.56 -0.29
C 0.87 0.08 -0.60
H 0.03 3.70 -0.86
H 1.55 -0.60 -1.12
H -1.43 -2.35 0.19
C -0.03 -1.75 1.63
C 0.06 2.71 -0.40
C 0.31 -1.59 2.77
H 0.65 2.77 0.52
H 1.28 0.29 0.39
C -0.50 -0.56 -0.50
H 0.61 -1.47 3.79
H -1.18 0.11 0.05
H -0.95 2.40 -0.17

Harmonic vibrations (cm^-1): 44, 82, 94, 150, 163, 214, 269, 326, 339, 422, 455, 479, 547, 644, 658, 720, 770, 837, 887, 964, 973, 978, 1061, 1066, 1120, 1187, 1248, 1275, 1291, 1333, 1361, 1396, 1432, 1459, 1478, 1484, 1492, 2177, 3005, 3049, 3054, 3056, 3104, 3115, 3139, 3151, 3464, 3746
Zero-point energy: 387.3 kJ/mol
Entropy at 298.15 K (vibrations below 60 cm^-1 counted as 60): 412.0 J/(mol K)
Rotational constants (GHz): 2.586, 0.973, 0.794

### C=CN[C@H](C=C)COC, C7H13NO

22
C7H13NO
C 2.09 -0.81 2.05
H -2.19 2.75 -1.70
C -0.22 -0.05 0.40
H -1.00 -3.44 0.75
H -2.08 0.80 -0.28
H 0.49 -2.68 -0.05
H 1.33 0.46 -0.82
C -1.16 2.54 -2.00
N 1.12 -0.24 -0.12
H -1.12 -0.00 -1.54
C -0.45 -2.56 0.47
O -0.46 1.87 -0.98
H -1.18 1.94 -2.92
C -0.90 -1.34 0.77
H -0.64 3.47 -2.20
H -1.84 -1.23 1.31
H -0.19 0.59 1.29
H 3.14 -0.29 0.31
C 2.17 -0.44 0.76
H 3.00 -0.97 2.61
H 1.15 -1.00 2.54
C -1.06 0.64 -0.65

Harmonic vibrations (cm^-1): 71, 92, 98, 117, 178, 199, 230, 238, 302, 333, 373, 475, 557, 582, 669, 691, 729, 824, 866, 952, 973, 996, 1009, 1018, 1021, 1039, 1129, 1149, 1174, 1189, 1232, 1241, 1284, 1305, 1327, 1348, 1392, 1418, 1441, 1463, 1481, 1501, 1509, 1523, 1524, 1691, 1700, 2966, 2988, 3000, 3034, 3057, 3144, 3146, 3159, 3170, 3180, 3250, 3266, 3590
Zero-point energy: 506.0 kJ/mol
Entropy at 298.15 K (vibrations below 60 cm^-1 counted as 60): 420.1 J/(mol K)
Rotational constants (GHz): 2.558, 0.980, 0.777

### O=C(NCOC(=O)c1nc(C(=O)c2cccs2)cs1)N[C@H]1C[C@H]1O, C14H13N3O5S2

37
C14H13N3O5S2
C -2.76 -1.64 0.76
C 7.03 -0.39 0.59
O -1.27 1.09 -0.91
C 2.99 2.45 -0.19
S 0.65 3.34 -0.56
H -4.94 -2.87 0.71
O -5.57 -2.54 0.06
C 2.30 3.64 -0.30
C -5.82 -1.22 0.43
H 8.00 -0.83 0.77
H -6.47 0.63 -0.62
O -3.27 -2.30 1.65
H -4.73 0.53 1.22
O 5.05 3.51 0.08
H 3.73 -0.42 0.09
N -3.39 -0.66 0.07
C -0.81 -1.56 -0.82
H -1.52 -1.20 -1.55
C -5.76 -0.18 -0.63
H -6.56 -1.10 1.21
H -5.45 -0.54 -1.60
H 2.71 4.63 -0.23
H -0.26 -2.41 -1.22
N -1.44 -1.90 0.39
C 0.98 1.65 -0.52
C 4.46 2.44 0.04
O 0.24 -0.56 -0.66
C 5.83 -1.03 0.45
C -0.14 0.71 -0.71
C -4.70 -0.23 0.44
H -2.82 0.00 -0.44
H 5.72 -2.10 0.50
C 5.18 1.18 0.21
S 6.88 1.30 0.47
N 2.22 1.33 -0.32
C 4.76 -0.13 0.23
H -1.05 -2.65 0.93

Harmonic vibrations (cm^-1): 10, 20, 27, 34, 46, 54, 59, 98, 107, 115, 139, 143, 172, 186, 207, 234, 245, 276, 286, 298, 327, 351, 384, 452, 457, 461, 491, 501, 510, 548, 558, 575, 590, 624, 637, 668, 675, 708, 721, 738, 762, 764, 778, 780, 785, 806, 824, 838, 842, 870, 881, 882, 902, 910, 945, 982, 986, 1036, 1056, 1068, 1072, 1088, 1100, 1114, 1132, 1136, 1177, 1208, 1218, 1263, 1274, 1288, 1314, 1338, 1351, 1364, 1377, 1390, 1403, 1431, 1438, 1451, 1488, 1497, 1497, 1519, 1523, 1555, 1604, 1686, 1749, 1756, 3112, 3137, 3149, 3156, 3177, 3223, 3248, 3253, 3254, 3265, 3542, 3643, 3720
Zero-point energy: 706.5 kJ/mol
Entropy at 298.15 K (vibrations below 60 cm^-1 counted as 60): 659.1 J/(mol K)
Rotational constants (GHz): 0.473, 0.076, 0.067

### O=C(NCOC(=O)c1nc(C(=O)c2cccs2)cs1)N[C@H]1C[C@@H]1O, C14H13N3O5S2

37
C14H13N3O5S2
C -3.34 -0.86 -2.73
H -1.49 -2.83 -6.54
H 3.86 -0.97 0.25
H -4.99 0.19 -0.66
H -3.60 -2.37 -5.00
S -3.19 1.34 0.56
H 2.42 -2.36 3.31
O -4.50 -1.23 -2.87
C 3.17 -1.67 2.96
O 0.20 1.72 4.46
H 1.98 1.51 1.86
C -0.41 1.70 0.30
H 0.12 3.56 2.86
H 4.20 -2.01 3.00
N -1.72 0.39 -1.31
C -2.99 -0.02 -1.56
O 0.67 1.53 -0.19
C -1.67 1.12 -0.23
O 3.78 -0.32 0.95
H 1.79 -0.82 1.44
C 2.80 -0.75 1.84
C -2.31 -1.25 -3.70
C 0.52 2.97 2.04
N 1.77 0.17 3.94
C -2.60 -2.01 -4.81
H 0.65 -1.68 -5.53
H 1.04 3.58 1.31
O -0.66 2.41 1.41
N 1.40 1.98 2.54
C -1.47 -2.25 -5.62
C 2.94 -0.21 3.22
C -3.93 0.41 -0.65
H 3.83 0.39 3.38
H 1.64 -0.19 4.87
C 1.06 1.32 3.70
S -0.64 -0.82 -3.67
C -0.34 -1.66 -5.12

Harmonic vibrations (cm^-1): 11, 15, 24, 33, 44, 49, 56, 79, 94, 111, 128, 142, 153, 192, 212, 224, 239, 260, 289, 298, 326, 335, 364, 386, 408, 426, 442, 465, 503, 519, 540, 564, 573, 596, 622, 629, 632, 686, 712, 736, 759, 767, 775, 779, 811, 826, 830, 833, 855, 878, 878, 905, 920, 937, 940, 951, 998, 1008, 1052, 1064, 1096, 1100, 1113, 1117, 1136, 1139, 1182, 1208, 1217, 1236, 1242, 1279, 1283, 1286, 1328, 1352, 1362, 1376, 1391, 1428, 1438, 1450, 1458, 1483, 1500, 1510, 1526, 1548, 1557, 1694, 1777, 1789, 3120, 3137, 3148, 3155, 3204, 3220, 3235, 3246, 3255, 3263, 3623, 3628, 3841
Zero-point energy: 703.2 kJ/mol
Entropy at 298.15 K (vibrations below 60 cm^-1 counted as 60): 668.5 J/(mol K)
Rotational constants (GHz): 0.316, 0.110, 0.090

### COC[C@H](C#N)CO, C5H9NO2

17
C5H9NO2
H 0.45 -1.54 -2.33
N -0.11 3.52 0.43
H -0.46 -2.84 -1.52
H -1.32 -1.49 -2.28
C -0.28 0.93 0.74
H -1.19 0.64 -1.20
H 0.46 -1.41 1.29
H 1.01 1.07 2.46
H 0.58 0.57 -1.20
C -0.43 -1.78 -1.73
C -0.21 2.38 0.58
H 1.81 0.51 0.99
C 0.90 0.43 1.59
C -0.32 0.29 -0.64
H -1.21 0.69 1.27
O 0.69 -0.88 2.06
O -0.38 -1.11 -0.48

Harmonic vibrations (cm^-1): 89, 93, 123, 140, 177, 228, 290, 333, 400, 454, 516, 536, 553, 902, 924, 977, 1027, 1103, 1120, 1130, 1169, 1189, 1233, 1236, 1290, 1302, 1341, 1390, 1434, 1464, 1486, 1502, 1512, 1518, 1532, 2294, 2996, 3006, 3014, 3041, 3075, 3078, 3115, 3155, 3783
Zero-point energy: 372.5 kJ/mol
Entropy at 298.15 K (vibrations below 60 cm^-1 counted as 60): 391.4 J/(mol K)
Rotational constants (GHz): 2.813, 1.377, 0.968

### C=CCC(=O)[C@H](O)OC(F)(F)F, C6H7F3O3

19
C6H7F3O3
C -0.82 -1.38 -1.97
H 1.24 1.96 1.89
H 1.47 -0.67 0.30
H 1.99 1.29 -1.01
O -0.87 -1.47 -0.63
O -2.54 -0.20 0.36
C 1.82 1.89 -0.13
C -0.36 -0.32 1.33
C -1.22 -0.25 0.06
F -0.62 -2.58 -2.47
F 0.18 -0.58 -2.38
F -1.94 -0.87 -2.49
H -2.64 -0.53 1.27
C 1.41 1.34 1.01
H -0.94 0.59 -0.56
C 1.12 -0.13 1.18
H 1.61 -0.52 2.07
H 2.01 2.95 -0.20
O -0.92 -0.51 2.39

Harmonic vibrations (cm^-1): 30, 33, 64, 76, 85, 162, 199, 219, 317, 346, 391, 424, 436, 514, 528, 577, 592, 645, 665, 674, 778, 870, 896, 927, 957, 966, 1023, 1034, 1081, 1168, 1184, 1195, 1263, 1274, 1294, 1312, 1326, 1352, 1413, 1456, 1478, 1482, 1687, 1787, 3069, 3108, 3131, 3148, 3168, 3244, 3701
Zero-point energy: 351.4 kJ/mol
Entropy at 298.15 K (vibrations below 60 cm^-1 counted as 60): 460.6 J/(mol K)
Rotational constants (GHz): 1.264, 0.670, 0.530